Enthalpies of homolysis of CC(OC(F)(F)F)OS(C)(=O)=O (calculated, isolated molecules, 298.15 K, from a machine-learned potential, ±0.5 kcal/mol)

bond: radicals formed; enthalpy of homolysis (kcal/mol)
- C-C: methyl radical, [CH3] + CS(=O)(=O)O[CH]OC(F)(F)F; 96.1
- C-O: C[CH]OS(C)(=O)=O + [O]C(F)(F)F; 100.5
- C-O: CC([O])OS(C)(=O)=O + F[C](F)F; 100.2
- C-F: CC(O[C](F)F)OS(C)(=O)=O + fluorine atom, [F]; 128.1
- C-O: C[CH]OC(F)(F)F + CS([O])(=O)=O; 90.0
- O-S: CC([O])OC(F)(F)F + C[S](=O)=O; 78.9
- C-S: CC(O[S](=O)=O)OC(F)(F)F + methyl radical, [CH3]; 79.3
- C-H: [CH2]C(OC(F)(F)F)OS(C)(=O)=O + hydrogen atom, [H]; 105.2
- C-H: C[C](OC(F)(F)F)OS(C)(=O)=O + hydrogen atom, [H]; 102.0
- C-H: [CH2]S(=O)(=O)OC(C)OC(F)(F)F + hydrogen atom, [H]; 105.0